**Computed conformers (isolated molecules, atoms numbered as in the SMILES, hydrogens last, machine-learned potential, ±0.4 kJ/mol)**

**COC/N=C/C=C\C1CCC1**

{"conformer": "1", "shape": "C1-O2-C3-N4 -83°; O2-C3-N4-C5 -8°; N4-C5-C6-C7 -179°; C6-C7-C8-C9 -130°", "delta_e_kj_per_mol": 0.00}
{"conformer": "2", "shape": "C1-O2-C3-N4 -180°; O2-C3-N4-C5 -1°; N4-C5-C6-C7 179°; C6-C7-C8-C9 -130°", "delta_e_kj_per_mol": 0.60}
{"conformer": "3", "shape": "C1-O2-C3-N4 -68°; O2-C3-N4-C5 -129°; N4-C5-C6-C7 180°; C6-C7-C8-C9 -130°", "delta_e_kj_per_mol": 3.96}

**COC/N=C\C=C\C1CCC1**

{"conformer": "1", "shape": "C1-O2-C3-N4 -66°; O2-C3-N4-C5 -173°; N4-C5-C6-C7 -179°; C6-C7-C8-C9 129°", "delta_e_kj_per_mol": 0.00}
{"conformer": "2", "shape": "C1-O2-C3-N4 65°; O2-C3-N4-C5 172°; N4-C5-C6-C7 180°; C6-C7-C8-C9 131°", "delta_e_kj_per_mol": 3.79}
{"conformer": "3", "shape": "C1-O2-C3-N4 67°; O2-C3-N4-C5 59°; N4-C5-C6-C7 178°; C6-C7-C8-C9 -126°", "delta_e_kj_per_mol": 3.87}
{"conformer": "4", "shape": "C1-O2-C3-N4 -68°; O2-C3-N4-C5 -63°; N4-C5-C6-C7 -176°; C6-C7-C8-C9 133°", "delta_e_kj_per_mol": 7.79}

**COC/N=C/C=C/N**

{"conformer": "1", "shape": "C1-O2-C3-N4 81°; O2-C3-N4-C5 11°; N4-C5-C6-C7 180°; C6-C7-N8-H17 18°", "delta_e_kj_per_mol": 0.00}
{"conformer": "2", "shape": "C1-O2-C3-N4 180°; O2-C3-N4-C5 0°; N4-C5-C6-C7 -180°; C6-C7-N8-H17 -18°", "delta_e_kj_per_mol": 0.87}
{"conformer": "3", "shape": "C1-O2-C3-N4 -69°; O2-C3-N4-C5 -125°; N4-C5-C6-C7 -179°; C6-C7-N8-H17 -18°", "delta_e_kj_per_mol": 1.84}
{"conformer": "4", "shape": "C1-O2-C3-N4 -69°; O2-C3-N4-C5 -124°; N4-C5-C6-C7 0°; C6-C7-N8-H17 159°", "delta_e_kj_per_mol": 10.31}
{"conformer": "5", "shape": "C1-O2-C3-N4 -176°; O2-C3-N4-C5 -123°; N4-C5-C6-C7 -180°; C6-C7-N8-H17 -18°", "delta_e_kj_per_mol": 10.49}

**COC/N=C\C=C/N**

{"conformer": "1", "shape": "C1-O2-C3-N4 -65°; O2-C3-N4-C5 -173°; N4-C5-C6-C7 178°; C6-C7-N8-H17 -19°", "delta_e_kj_per_mol": 0.00}
{"conformer": "2", "shape": "C1-O2-C3-N4 -64°; O2-C3-N4-C5 -106°; N4-C5-C6-C7 48°; C6-C7-N8-H17 -170°; hydrogen bond N8-H···O2 1.92 Å", "delta_e_kj_per_mol": 1.51}
{"conformer": "3", "shape": "C1-O2-C3-N4 -66°; O2-C3-N4-C5 -63°; N4-C5-C6-C7 -175°; C6-C7-N8-H17 -158°", "delta_e_kj_per_mol": 5.39}
{"conformer": "4", "shape": "C1-O2-C3-N4 -65°; O2-C3-N4-C5 -65°; N4-C5-C6-C7 -172°; C6-C7-N8-H17 20°", "delta_e_kj_per_mol": 5.46}
{"conformer": "5", "shape": "C1-O2-C3-N4 -179°; O2-C3-N4-C5 179°; N4-C5-C6-C7 -179°; C6-C7-N8-H17 17°", "delta_e_kj_per_mol": 8.83}

**COC/N=C\C=C\N**

{"conformer": "1", "shape": "C1-O2-C3-N4 -65°; O2-C3-N4-C5 -174°; N4-C5-C6-C7 180°; C6-C7-N8-H17 159°", "delta_e_kj_per_mol": 0.00}
{"conformer": "2", "shape": "C1-O2-C3-N4 64°; O2-C3-N4-C5 175°; N4-C5-C6-C7 179°; C6-C7-N8-H17 16°", "delta_e_kj_per_mol": 0.13}
{"conformer": "3", "shape": "C1-O2-C3-N4 66°; O2-C3-N4-C5 62°; N4-C5-C6-C7 178°; C6-C7-N8-H17 -158°", "delta_e_kj_per_mol": 3.00}
{"conformer": "4", "shape": "C1-O2-C3-N4 -179°; O2-C3-N4-C5 -178°; N4-C5-C6-C7 180°; C6-C7-N8-H17 159°", "delta_e_kj_per_mol": 9.19}
{"conformer": "5", "shape": "C1-O2-C3-N4 -172°; O2-C3-N4-C5 -64°; N4-C5-C6-C7 -178°; C6-C7-N8-H17 157°", "delta_e_kj_per_mol": 10.08}

**COC/N=C/C=C/[S@](C)=O**

{"conformer": "1", "shape": "C1-O2-C3-N4 180°; O2-C3-N4-C5 0°; N4-C5-C6-C7 180°; C6-C7-S8-C9 119°", "delta_e_kj_per_mol": 0.00}
{"conformer": "2", "shape": "C1-O2-C3-N4 -179°; O2-C3-N4-C5 0°; N4-C5-C6-C7 -177°; C6-C7-S8-C9 -116°", "delta_e_kj_per_mol": 5.38}
{"conformer": "3", "shape": "C1-O2-C3-N4 -66°; O2-C3-N4-C5 138°; N4-C5-C6-C7 179°; C6-C7-S8-C9 119°", "delta_e_kj_per_mol": 6.79}
{"conformer": "4", "shape": "C1-O2-C3-N4 -69°; O2-C3-N4-C5 -130°; N4-C5-C6-C7 -1°; C6-C7-S8-C9 118°", "delta_e_kj_per_mol": 9.32}
{"conformer": "5", "shape": "C1-O2-C3-N4 69°; O2-C3-N4-C5 131°; N4-C5-C6-C7 -1°; C6-C7-S8-C9 119°", "delta_e_kj_per_mol": 9.61}